Computed forces (eV/Å, ±0.009) and positions (Å), a distorted molecule. Atoms in the order of the SMILES, hydrogens last

**O=C[C@@H](/C=C\[C@@H]1CO1)[N+](=O)[O-]**

Energy above the relaxed shape: 0.380 eV

atom,Fx (eV/Å),Fy (eV/Å),Fz (eV/Å),x (Å),y (Å),z (Å)
O1,-0.001,-0.032,0.003,-0.109,0.559,-2.159
C2,-0.002,0.030,0.005,-0.392,-0.564,-1.843
C3,0.004,0.004,-0.023,-0.510,-0.999,-0.380
C4,-0.018,0.042,0.023,-1.079,0.064,0.503
C5,-0.046,-0.020,-0.097,-0.370,0.938,1.218
C6,-2.414,-0.493,-5.894,1.100,1.066,1.309
C7,-0.032,-0.070,-0.048,1.877,1.685,0.227
O8,0.071,0.008,-0.075,1.913,0.271,0.447
N9,-0.005,0.003,0.008,-1.411,-2.195,-0.361
O10,0.014,-0.012,0.009,-0.978,-3.237,0.098
O11,-0.020,0.005,-0.010,-2.527,-2.034,-0.837
H12,0.004,0.008,-0.004,-0.548,-1.361,-2.588
H13,0.014,-0.009,0.002,0.466,-1.338,-0.050
H14,0.002,-0.013,0.002,-2.159,0.134,0.500
H15,-0.007,-0.005,-0.004,-0.918,1.666,1.805
H16,2.427,0.551,6.109,1.444,1.149,2.194
H17,0.013,0.002,0.006,2.796,2.201,0.469
H18,-0.005,0.002,-0.014,1.358,1.981,-0.674